Calculated enthalpies of isomers (gas phase, 298.15 K):

C10H15NO3 (±0.01 eV)

isomer: enthalpy above the lowest of these (eV)
C#C[C@@H]1NC[C@@H](C(=O)OC)CC[C@H]1O: 0.000
C#C[C@@H]1NC[C@@H](C(=O)OC)CC[C@@H]1O: 0.027
C#C[C@@H]1NC[C@H](C(=O)OC)CC[C@H]1O: 0.036
C#C[C@@H]1NC[C@H](C(=O)OC)CC[C@@H]1O: 0.047

C17H28N2O2 (±0.013 eV)

CCCCO[C@@H]1CC[C@@H](OCc2ccccc2)C[C@@H]1NN: 0.000
CCCCO[C@@H]1CC[C@H](OCc2ccccc2)C[C@@H]1NN: 0.047
CCCCO[C@@H]1CC[C@@H](OCc2ccccc2)C[C@H]1NN: 0.072
CCCCO[C@@H]1CC[C@H](OCc2ccccc2)C[C@H]1NN: 0.204

C8H10BrF3O (±0.01 eV)

O=C[C@@H]1CC[C@@H](C(F)(F)F)[C@@H](Br)C1: 0.000
O=C[C@@H]1CC[C@H](C(F)(F)F)[C@@H](Br)C1: 0.014
O=C[C@@H]1CC[C@H](C(F)(F)F)[C@H](Br)C1: 0.049
O=C[C@@H]1CC[C@@H](C(F)(F)F)[C@H](Br)C1: 0.058

C10H17N3O2S (±0.011 eV)

CC(C)[C@@H]1CCC[C@H]1S(=O)(=O)c1nc[nH]n1: 0.000
CC(C)[C@@H]1CCC[C@@H]1S(=O)(=O)c1nc[nH]n1: 0.120

C5H8O2S (±0.008 eV)

C[C@@H]1C[C@@H](S)C(=O)O1: 0.000
C[C@@H]1C[C@H](S)C(=O)O1: 0.012

C8H11F (±0.018 eV)

C=C[C@@H]1C=CCC[C@H]1F: 0.000
C#CCC[C@@H](F)CC=C: 1.363

C5H10N4O2 (±0.02 eV)

CC(=O)NC[C@@H](O)CN=[N+]=[N-]: 0.000
[N-]=[N+]=NC(=O)C[C@@H](O)CCN: 0.210

C8H14OS (±0.009 eV)

CC[C@@H]1CC[C@H](SC)C1=O: 0.000
CC[C@@H]1CC[C@@H](SC)C1=O: 0.044